## Calculated heats of reaction (isolated molecules, 298.15 K, ±0.8 kcal/mol)

reaction                                                   heat of reaction (kcal/mol)  ΔG (kcal/mol)
C=COC(C)C=CC(C)=O + C → C=COCC=CC(C)=O + CC                6.0                          4.6
C=COC(C)C=CC(C)=O + C=CC=C → CC(=O)C=CC(C)OC1CC=CCC1       -38.2                        -23.4
c1ccc(CCCc2ccccn2)cc1 + ClCl → Clc1ccccc1CCCc1ccccn1 + Cl  -30.0                        -29.2